Molecules relaxed and distorted, calculated positions (Å). Atoms in the order of the SMILES, hydrogens last

**CO[C@@](O)([SiH3])CC(C)=O**

3.25 eV higher:
21
positions
C -0.71 -2.20 -0.51
O 0.12 -1.10 -0.36
C -0.56 0.09 0.23
O -1.62 0.37 -0.56
Si -1.54 -0.25 1.88
C 0.37 1.20 0.55
C 1.04 1.30 -0.96
C 2.43 1.11 -0.92
O 0.38 1.68 -1.83
H -1.62 -2.03 -1.05
H -0.99 -2.78 0.50
H 0.06 -2.98 -0.97
H -1.15 1.07 -1.38
H -1.85 1.01 2.51
H -2.82 -1.02 1.60
H -0.54 -1.09 2.67
H -0.10 2.10 0.65
H 1.10 0.80 1.15
H 2.88 1.29 -2.09
H 2.93 1.74 -0.34
H 2.73 0.10 -0.86

Relaxed:
21
positions
C -0.68 -2.26 -0.49
O 0.07 -1.07 -0.28
C -0.69 0.01 0.23
O -1.71 0.40 -0.65
Si -1.57 -0.36 1.89
C 0.36 1.13 0.40
C 1.04 1.38 -0.93
C 2.51 1.12 -1.02
O 0.38 1.75 -1.89
H -1.57 -2.06 -1.09
H -0.99 -2.70 0.46
H -0.03 -2.95 -1.01
H -1.29 0.91 -1.36
H -1.92 0.93 2.51
H -2.79 -1.16 1.67
H -0.64 -1.09 2.78
H -0.15 2.04 0.71
H 1.08 0.84 1.16
H 2.87 1.36 -2.02
H 3.04 1.71 -0.27
H 2.68 0.07 -0.80

**N#CCN[C@@H](CCl)C(=O)O**

Relaxed:
17
positions
N -1.68 -2.67 -1.34
C -0.67 -2.40 -0.84
C 0.59 -1.96 -0.20
N 0.88 -0.55 -0.38
C -0.16 0.35 0.06
C -0.10 0.63 1.55
Cl 1.40 1.46 2.01
C -0.06 1.62 -0.76
O 0.62 1.75 -1.73
O -0.87 2.58 -0.28
H 1.41 -2.54 -0.60
H 0.52 -2.19 0.87
H 1.13 -0.34 -1.33
H -1.17 -0.04 -0.14
H -0.93 1.25 1.86
H -0.13 -0.31 2.11
H -0.77 3.35 -0.86

1.15 eV higher:
17
positions
N -1.64 -2.68 -1.41
C -0.61 -2.37 -0.90
C 0.62 -2.00 -0.12
N 0.88 -0.51 -0.35
C -0.18 0.38 0.06
C -0.12 0.67 1.52
Cl 1.35 1.40 2.02
C -0.07 1.65 -0.71
O 0.60 1.77 -1.72
O -0.89 2.55 -0.30
H 1.35 -2.52 -0.61
H 0.45 -2.26 0.80
H 1.24 -0.35 -1.33
H -1.20 -0.02 -0.15
H -0.92 1.22 1.84
H -0.11 -0.32 2.14
H -0.74 3.34 -0.86